(Li3N)3 clusters (machine-learned potential, ±0.5 kcal/mol), computed

| isomer | shape | neighbours per atom | relative energy (kcal/mol) |
| --- | --- | --- | --- |
| A | long | 2.8 | 0 |
| B | flattened | 2.7 | 4 |
| C | flattened | 2.7 | 8 |
| D | compact | 2.5 | 10 |
| E | compact | 2.8 | 11 |
| F | long | 2.7 | 12 |

Isomer A (Å):
N -0.168 -0.561 1.166
Li -0.760 -0.367 -2.458
Li -0.981 0.435 2.524
N -0.138 1.186 -1.645
Li 1.202 1.514 -2.822
N 0.322 0.904 1.341
Li -1.395 2.297 -2.338
Li -1.177 0.605 -0.009
Li 1.438 -0.327 2.090
Li 0.468 2.203 -0.039
Li 0.878 -0.026 -0.380
Li -0.751 -2.065 0.550

Neighbours:
Li: 4 with 1 N, 3 with 2 N, 2 with 3 N
N: 2 with 5 Li and 1 N, 1 with 6 Li

Isomer B (Å):
12
Li9N3
Li      0.599     -0.986     -1.893
N      -0.130      1.001      1.420
Li      2.935     -2.081     -0.316
N      -0.822      0.246     -1.496
Li      0.460      2.611      1.849
N       1.566     -0.986     -0.233
Li     -1.385      1.283     -0.072
Li     -1.116      0.462      2.785
Li     -0.368     -0.804      0.115
Li      1.453     -0.173      1.425
Li     -1.886      0.424     -2.880
Li      0.837      0.816     -0.590

Neighbours:
Li: 4 with 1 N, 3 with 2 N, 2 with 3 N
N: 2 with 5 Li, 1 with 6 Li

Isomer C (Å):
atom,x,y,z
Li,0.891,-0.027,-1.700
Li,-2.636,0.732,1.824
N,0.729,-1.537,-0.378
Li,-0.464,-1.522,1.249
Li,2.432,-0.456,-0.323
Li,-0.302,1.824,0.009
N,1.537,1.301,-0.578
Li,2.575,2.660,-0.963
Li,1.026,-3.184,-0.951
N,-1.210,0.288,0.907
Li,0.685,0.181,0.708
Li,-1.118,-0.773,-0.612

Neighbours:
Li: 5 with 2 N, 3 with 1 N, 1 with 3 N
N: 2 with 5 Li, 1 with 6 Li